One bond to hydrogen stretched or pressed, calculated positions (Å) and forces (eV/Å, ±0.009). Atoms in the order of the SMILES, hydrogens last

molecule,bond,relaxed length (Å),length (Å),"force on H, away from its neighbour (eV/Å)",energy above the relaxed shape (eV)
C=C[C@H](O/C=C/[C@H]1CO1)C(C)C,C12–H26,1.09,1.32,-3.87,0.52

C=C[C@H](O/C=C/[C@H]1CO1)C(C)C

atom,x (Å),y (Å),z (Å),Fx (eV/Å),Fy (eV/Å),Fz (eV/Å)
C1,-1.16,-2.23,0.33,0.00,-0.04,0.00
C2,-1.43,-0.93,0.29,0.00,0.03,0.01
C3,-0.47,0.15,0.70,0.01,-0.02,0.00
O4,0.86,-0.35,0.82,-0.01,0.00,0.03
C5,1.58,-0.50,-0.31,-0.03,0.00,-0.05
C6,1.18,-0.38,-1.58,0.01,0.00,0.02
C7,2.13,-0.58,-2.68,0.05,0.00,0.05
C8,1.69,-0.95,-4.02,-0.05,-0.01,-0.03
O9,2.10,0.39,-3.74,0.00,0.01,0.00
C10,-0.83,0.78,2.04,-0.03,0.22,-0.22
C11,0.15,1.91,2.37,0.02,-0.01,0.00
C12,-2.26,1.30,2.05,-0.34,2.10,-2.42
H13,-1.90,-2.96,0.04,0.00,0.00,0.00
H14,-0.19,-2.59,0.64,0.00,0.00,0.00
H15,-2.41,-0.60,-0.04,0.00,0.01,0.00
H16,-0.47,0.94,-0.06,-0.01,0.01,0.01
H17,2.60,-0.77,-0.07,0.02,-0.01,0.01
H18,0.16,-0.14,-1.84,0.01,0.00,0.00
H19,3.14,-0.87,-2.38,-0.03,0.00,-0.01
H20,2.35,-1.51,-4.67,0.00,0.00,0.00
H21,0.63,-1.07,-4.21,0.03,0.00,0.00
H22,-0.73,0.00,2.79,-0.06,-0.01,0.03
H23,1.17,1.56,2.40,0.00,-0.01,0.00
H24,0.07,2.70,1.63,-0.02,-0.01,-0.01
H25,-0.09,2.34,3.34,-0.01,0.01,0.02
H26,-2.44,2.16,1.07,0.50,-2.54,2.88
H27,-2.99,0.50,1.94,-0.04,0.12,-0.18
H28,-2.47,1.82,2.98,-0.03,0.15,-0.14